Computed reaction energies (gas phase, 298.15 K, machine-learned potential, ±0.6 kcal/mol):

reaction: ΔH (kcal/mol) | Gibbs energy of reaction (kcal/mol)
- CC1CCCC(C=O)O1 + [H][H] -> CC1CCCC(CO)O1: -20.5 | -11.3
- CC1CCCC(CN)O1 + ClCl -> CC1OC(CN)CCC1Cl + Cl: -30.9 | -30.4
- CC1CCCC(Cl)O1 -> CC1CCC=CO1 + Cl: 15.3 | 4.2
- CC1CCCC(F)O1 + ClCl -> CC1OC(F)CCC1Cl + Cl: -30.6 | -30.1
- CC1CCCC(N)O1 + ClCl -> CC1CC(Cl)CC(N)O1 + Cl: -31.5 | -31.0
- CC1CCCCO1 + ClCl -> CC1(Cl)CCCCO1 + Cl: -35.7 | -34.8
- CCC1CCCC(C)O1 + C -> CC + CC1CCCC(C)O1: 2.7 | 1.9
- CCC1CCCC(O)O1 + C -> CC + CC1CCCC(O)O1: 2.6 | 1.8
- CCC1CCCCO1 + ClCl -> CC(Cl)C1CCCCO1 + Cl: -31.0 | -30.3
- COC1CCCC(C)O1 + ClCl -> COC1CC(Cl)CC(C)O1 + Cl: -31.9 | -31.4
- COC1CCCC(N)O1 + ClCl -> COC1(Cl)CCCC(N)O1 + Cl: -35.9 | -35.0
- COC1CCCC(O)O1 + ClCl -> COC1CCC(Cl)C(O)O1 + Cl: -29.6 | -29.2